Calculated positions (Å), displacements from the relaxed shape (Å), forces (kJ/mol/Å, ±0.9) and work on the way back, half of force times distance (kJ/mol), a distorted molecule. Atoms in the order of the SMILES, hydrogens last

N[C@@H](O)[C@H](O)C[C@H]1CO1

20
positions, displacements, forces, work
N 1.075 -0.322 -2.419 0.000 0.000 0.000 9.0 1.5 0.8 0.0
C 0.282 -1.132 -1.542 0.000 0.000 0.000 306.2 -6.8 99.9 0.0
O 0.721 -2.479 -1.571 0.000 0.000 0.000 5.2 -9.7 1.1 0.0
C 0.369 -0.594 -0.121 0.000 0.000 0.000 7.9 1.5 3.5 0.0
O -0.236 -1.576 0.707 0.000 0.000 0.000 -0.6 -1.3 -2.7 0.0
C -0.323 0.751 0.025 0.000 0.000 0.000 0.9 1.2 0.2 0.0
C -0.080 1.347 1.381 0.000 0.000 0.000 -5.5 -2.5 -0.2 0.0
C -1.164 1.882 2.200 0.000 0.000 0.000 2.6 -3.2 -2.3 0.0
O -0.612 0.592 2.492 0.000 0.000 0.000 0.5 2.0 -0.7 0.0
H 2.055 -0.491 -2.226 0.000 0.000 0.000 -1.2 1.1 -1.2 0.0
H 0.915 -0.597 -3.378 0.000 0.000 0.000 0.1 -0.6 0.2 0.0
H -0.677 -1.080 -1.847 0.084 -0.004 0.027 -326.9 14.1 -104.8 15.2
H 0.356 -2.903 -0.787 0.000 0.000 0.000 0.7 -1.3 0.1 0.0
H 1.433 -0.497 0.134 0.000 0.000 0.000 0.1 0.7 1.7 0.0
H -0.486 -1.156 1.536 0.000 0.000 0.000 -0.5 0.6 1.5 0.0
H -1.395 0.609 -0.131 0.000 0.000 0.000 0.3 0.7 0.5 0.0
H 0.051 1.429 -0.744 0.000 0.000 0.000 -0.2 -0.6 0.3 0.0
H 0.922 1.713 1.570 0.000 0.000 0.000 2.3 0.7 0.0 0.0
H -0.953 2.634 2.946 0.000 0.000 0.000 0.0 2.2 2.0 0.0
H -2.172 1.865 1.806 0.000 0.000 0.000 -1.0 -0.3 0.0 0.0

Sum of the work: 15.2 kJ/mol. Energy above the relaxed shape: 13.7 kJ/mol